Molecules heated until they break, 1.5 ps at each temperature, calculated:

SMILES	first breaks at (K)	bonds broken	pieces
COc1cc2ccc3c(CCC=O)cc(C4CC4)c4ccc(c1PO)c2c34	4000	2 C–C, C–H, C–O and O–H	C21H18O3P and C2H3
C=COC(=O)C[PH]1=N[PH2]=NP(CC(=O)OC=C)(CC(=O)OC=C)=N1	3200	C–O, C–P, N=P and P–H	C10H16N3O5P3 and C2H2O
O=CONNC=Cc1csc(C(=O)O)c1[SiH2]C#CC12CC3CC(CC(C3)C1)C2	1000	N–H and N–O	C19H22N2O2SSi and CH2O2
[SiH3][SiH2][SiH]([SiH3])[SiH3]	3200	3 Si–H and 2 Si–Si	H7Si3, H3Si and H2Si
C1C2CC3CC1CC([SiH]1O[SiH2]O[Si](C45CC6CC(CC(C6)C4)C5)(C45CC6CC(CC(C6)C4)C5)O1)(C2)C3	4000	3 C–C, C–H, C–Si and Si–H	C20H33O3Si3, C10H14 and H
N#Cc1cccc2ccc(C(=O)NOOF)cc12	1800	O–O	C12H7N2O2 and OF
C=CBC(=O)C1C(c2ccc(F)cc2)CC1C12CC(OC)(C1)C2	4000	B–H, C=O, 7 C–C and C–O	C13H13BFO, C3H4, CH3, CH2 and CO
[N-]=[N+]=NC1CC(N=[N+]=[N-])CC(N=[N+]=[N-])C1	2500	C–C and N=N	C6H9N7 and N2 (nitrogen)

---

SMILES	first breaks at (K)	bonds broken	pieces
c1cc2c(NNSSC3CC3)c(NNSSC3CC3)c(NNSSC3CC3)c(NNSSC3CC3)c2c(NNSSC2CC2)c1NNSSC1CC1	1800	N–H and N–N	C25H37N11S10, C3H6NS2 and H
[SiH3]c1c(N=NS)sc(C23CC4CC(CC(C4)C2)C3)c1[SiH3]	2500	C–N and N–S	C14H21SSi2, N2 (nitrogen) and HS
[SiH3]OOc1ccsc1OO[SiH3]	1000	2 O–O	C4H2O2S and 2 SiH3O
CC(C)(C)C1CCCC(S)C1	4000	C–C, 2 C–H and C–S	C9H15, CH4 and HS

---

| SMILES | first breaks at (K) | bonds broken | pieces |
| --- | --- | --- | --- |
| CC#CPC(SNN[SiH3])C(=O)O | 4000 | C–P and N–S | C3H4P, SiH5N2 and C2H2O2S |
| c1c(CC2CCCCC2)c2ccc3cc(CC4CCCCC4)c(CC4CCCCC4)c4ccc(c1CC1CCCCC1)c2c34 | 4000 | 6 C–C and 4 C–H | C35H38, C6H11, C2H4, CH3 and H2 |
| O=C(OC#CSC(F)(F)F)[SiH]1O[SiH](C(=O)OC#CSC(F)(F)F)O[Si](C(=O)OC#CSC(F)(F)F)(C(=O)OC#CSC(F)(F)F)O1 | 2500 | C–O and C–Si | C15H2F12O10S4Si3 and CO (carbon monoxide) |
| Cc1c(C(C)(C)C)cc(C(C)(C)N)c(SNF)c1F | 2500 | F–N and N–H | C14H21FN2S and HF (hydrogen fluoride) |
| CC(C)(/C=C/c1ccc([SiH2]PC#CC23CC(Br)(C2)C3)cc1)NO | 4000 | 5 C–C and C–N | C14H17PSi, C2H2Br, C2H2 and H2NO |
| FS[SiH2]c1cc2ccc3c([SiH2]SF)cc([SiH2]SF)c4ccc(c1[SiH2]SF)c2c34 | 3200 | F–S and S–Si | C16H14F4S3Si4 and S |
| Cc1ccc(OOP2(F)=N[PH](NO)=NP(P)(SSC(C)(C)C)=N2)cc1 | 1000 | O–O | C4H14FN4O2P4S2 and C7H7O |
| ClPC1CC(PCl)CC(PCl)C1 | 4000 | Cl–P, 3 C–C, 3 C–H, C–P and 2 P–H | C2H3ClP, C2H3P, C2H2, PHCl, HCl (hydrogen chloride) and 2 H |

---

| SMILES | first breaks at (K) | bonds broken | pieces |
| --- | --- | --- | --- |
| O=CNNNSC(=O)C(=O)O | 2500 | C–C, C–S, N–H and N–N | CH2N2O, CHO2, HNS, CO (carbon monoxide) and H |
| CC(C)NNC(F)(F)C1COCCOC(C(F)(F)NNC(C)C)CO1 | 2500 | C–C and N–N | C11H20F4N3O3, C2H5N and CH3 |
| O=CCC1CC12CC2BC(=O)NC(=O)NC=O | 1800 | B–C and C–N | C9H13BN2O3 and CO (carbon monoxide) |
| COOC(=O)c1cc2c(C(=O)OOC)cccc2c(C(=O)OOC)c1C(=O)OOC | 2500 | C~C, 4 C–C, 2 C–H and 4 O–O | C10H4, 2 CH3O, 2 CH2O, 4 CO2 (carbon dioxide) and 2 H |

---

| SMILES | first breaks at (K) | bonds broken | pieces |
| --- | --- | --- | --- |
| NNNNNS(=O)(=O)OF | 2500 | F–O, N–H and 2 N–N | HNSO3, 2 H2N2 and HF |
| O=C(NBr)POOB1NBN(OOPC(=O)NBr)BN1OOPC(=O)NBr | 1000 | 2 O–O | CH5B3BrN4O5P and 2 CH2BrNO2P |
| ClCPN(PCCl)PCCl | 4000 | C–Cl, C–P and N–P | CH4ClNP2, CH3P, CH2Cl and Cl |
| CC=CC1CC(C(F)(F)BC(C)(C)C2CCCCC2)C1 | 3200 | B–C, C–C, C–F and C–H | C9H18BF and C8H11F |
| O=C(C12CC3CC(CC(C3)C1)C2)C12CC(CC34CC(C#CS)(C3)C4)(C1)C2 | 4000 | 13 C–C and 4 C–H | C7H9, C3H5, C4H3S, 2 C3H4, C3H3 and 2 other small pieces |
| CSSN[Si](O)(C(=O)OC(=O)O)[SiH]([SiH3])c1ccc(F)cc1 | 1800 | C–O, C–Si and Si–H | C7H12FNOS2Si3, CH2O3 and CO |
| CC(C)(Br)C1COC(C(C)(C)Br)COC(C(C)(C)Br)CO1 | 2500 | Br–C and C–H | C15H26Br2O3 and HBr (hydrogen bromide) |
| C[SiH2]c1c(PC(F)(F)S)c(C(=O)N/C=C/C#CNO)cc(C#CF)c1C12CC3CC(CC(C3)C1)C2 | 2500 | N–O | C25H27F3N2OPSSi and HO |
| BC12CC(C#Cc3csc(C#CC45CC(B)(C4)C5)c3C#CC34CC(B)(C3)C4)(C1)C2 | 3200 | B–H, C~S and 6 C–C | C22H19B2S and C3H6B |
| NSNN[Si](C=O)(CC(=O)PCl)NC(N)=O | 3200 | C–C, C–Si, N–H and N–N | C2H7N3OSi, H2N2S, CHClOP and CHO |
| PC12C3C4C1C1(P)C2C3(P)C41P | 3200 | 4 C–C, C–H and 3 P–H | C8H8P4, H2 and 2 H |
| CC(C)(C)NC1C(P)C(C(C)(C)Cl)C1OOC12CC3CC(CC(C3)C1)C2 | 1800 | C–C, C–H and O–O | C11H21ClNOP and C10H16O |
| CC(C)([SiH3])C[SiH2][SiH](CC(C)(C)[SiH3])CC(C)(C)[SiH3] | 4000 | 2 C–C and 3 C–Si | C7H22Si4, C3H8Si and 2 CH3 |
| C1CCC(C2CC23CC3C2CCCCC2)CC1 | 4000 | 7 C–C and C–H | C6H11, C3H6, C3H5, C3H3 and C2H3 |
| COc1ccc2cc(OOF)c(NC(=O)C(=O)O)c(C(=O)N[SiH2]C(F)(F)c3ccccc3)c2c1 | 1000 | O–O | C21H17F2N2O6Si and OF |
| c1c(C23CC4CC(CC(C4)C2)C3)c2ccc3cc(C45CC6CC(CC(C6)C4)C5)cc4ccc(c1C15CC6CC(CC(C6)C1)C5)c2c34 | 4000 | 5 C–C and 2 C–H | C43H46, C2H3 and CH3 |
| SSc1cc(SS)cc(SS)c1 | none up to 4000 | none | C6H6S6 |
| C1CC1[SiH2]C12C3C4C1C1([SiH2]C5CC5)C4([SiH2]C4CC4)C3([SiH2]C3CC3)C21[SiH2]C1CC1 | 3200 | 7 C–C, 4 C–Si and 2 Si–H | C10H18Si3, C10H14Si2 and C3H6 |
| B[SiH]([SiH2]Nc1ccccc1)c1ccc(-c2ccc(/C=C/P)cc2)cc1 | 3200 | B–Si and 2 Si–H | C20H20NPSi2 and BH3 |
| BC#Cc1cc([N+](=O)[O-])c2ccc3cc(C=CBN=[N+]=[N-])c(SSC(B)(F)F)c4ccc1c2c34 | 2500 | B–C, B–H, C–F and N=N | C21H13B3F2N2O2S2 and N2 |

---

| SMILES | first breaks at (K) | bonds broken | pieces |
| --- | --- | --- | --- |
| O=C(OC#CO)[SiH2]B1NBN(PC(=O)OC#C[SiH3])BN1C#C[N+](=O)[O-] | 2500 | 2 C–O and C–P | C3H6B3N4O3PSi, C3H3O2Si and C2HO2 |
| O=C(/C=C/C(F)(F)[SiH]1O[SiH](C(F)(F)/C=C/C(=O)OC2CCCCC2)O[SiH](C(F)(F)/C=C/C(=O)OC2CCCCC2)O1)OC1CCCCC1 | 3200 | C–C, C–F, C–H and C–Si | C20H29F5O7Si3 and C10H13FO2 |
| CC(C)(C)C(F)(F)C1COCCOC(C(F)(F)C(C)(C)C)CO1 | 4000 | 3 C–C, C–H and 3 C–O | C7H12F2, C4H9, C2H3O, CH2O, CF2 and 2 other small pieces |
| C=CC(F)(F)C12C3C4C1C1(C=C)C2C3(S)C41OOOC(=O)O | 1800 | 2 C–C and O–O | C13H11F2OS and CHO4 |
| ONOB1N(ONO)BN(ONO)B(ONO)N1ONO | 2500 | N–H and 4 N–O | B3H5N5O5, 2 H2NO, HNO2 and HO |
| CC=Cc1csc(NBC(=O)OC)c1C#N | 4000 | B–C, C=C, 3 C–H, C–N and C–O | C6H5BN2S, C2H3, CH2O, CO and H |
| CC(C)(C)C12C3C4C1C1(C(C)(C)C)C4(C(C)(C)C)C3(C(C)(C)C)C21C(C)(C)C | 3200 | 6 C–C | C20H30 and 2 C4H9 |
| C=C/C=C/PC1CCC1Cl | 4000 | 2 C–C, 2 C–H and C–P | C4H7ClP, 2 C2H2 and H |